**Calculated heats of reaction (isolated molecules, 298.15 K, from a machine-learned potential, ±0.03 eV)**

reaction: ΔH (eV)
- C=Cc1ncc(O)s1 + C=CC=C (1,3-butadiene) -> Oc1cnc(C2CC=CCC2)s1: -1.622
- C=Cc1ncc(O)s1 + C (methane) -> C=C (ethylene) + Cc1ncc(O)s1: 0.313